Computed conformers (gas phase, atoms numbered as in the SMILES, hydrogens last, machine-learned potential, ±0.1 kcal/mol)

**CCn1c(O)cnc1CO**

conformer,shape,relative energy (kcal/mol)
1,C1-C2-N3-C4 -78°; N3-C4-O5-H16 -176°; N7-C8-C9-O10 110°; C8-C9-O10-H20 -61°,0.00
2,C1-C2-N3-C4 -84°; N3-C4-O5-H16 -175°; N7-C8-C9-O10 -110°; C8-C9-O10-H20 59°,0.08
3,C1-C2-N3-C4 -81°; N3-C4-O5-H16 -175°; N7-C8-C9-O10 1°; C8-C9-O10-H20 -1°; hydrogen bond O10-H···N7 2.05 Å,0.22

**CCn1cc(C#N)c(C=O)c1CO**

conformer,shape,relative energy (kcal/mol)
1,C1-C2-N3-C4 101°; C5-C8-C9-O10 -169°; C8-C11-C12-O13 -68°; C11-C12-O13-H23 70°; hydrogen bond O13-H···O10 2.06 Å,0.00
2,C1-C2-N3-C4 -96°; C5-C8-C9-O10 -173°; C8-C11-C12-O13 -62°; C11-C12-O13-H23 69°; hydrogen bond O13-H···O10 1.97 Å,0.28
3,C1-C2-N3-C4 8°; C5-C8-C9-O10 -171°; C8-C11-C12-O13 -66°; C11-C12-O13-H23 69°; hydrogen bond O13-H···O10 2.01 Å,1.62